# Computed conformers (isolated molecules, atoms numbered as in the SMILES, hydrogens last, ±0.4 kJ/mol)

## C#CC(=N)C[SiH3]

conformer: shape, energy above the lowest (kJ/mol)
- 1: C2-C3-C5-Si6 78°, 0.0
- 2: C2-C3-C5-Si6 78°, 7.7

13
C#CC(=N)C[SiH3] conformer 1, 0.0 kJ/mol
C -2.2788 0.5534 1.3434
C -1.0934 0.4444 1.1441
C 0.3243 0.3056 0.9024
N 1.1951 1.1075 1.3895
C 0.7454 -0.8171 0.0088
Si 0.4766 -0.4136 -1.8118
H -3.3201 0.6580 1.5255
H 0.7375 1.8245 1.9492
H 0.1817 -1.7207 0.2466
H 1.8066 -1.0053 0.1694
H 0.8678 -1.5812 -2.6245
H -0.9445 -0.1043 -2.0574
H 1.3019 0.7488 -2.1854

13
C#CC(=N)C[SiH3] conformer 2, 7.7 kJ/mol
C -1.1884 2.3546 0.9078
C -0.4541 1.6894 0.2201
C 0.4300 0.8314 -0.5324
N 0.7303 1.1686 -1.7287
C 0.8786 -0.4143 0.1793
Si -0.4492 -1.7532 0.1761
H -1.8385 2.9622 1.4870
H 1.3543 0.4715 -2.1347
H 1.7725 -0.8104 -0.3053
H 1.1264 -0.1824 1.2164
H -1.6726 -1.2584 0.8303
H -0.7491 -2.1274 -1.2186
H 0.0599 -2.9317 0.9027

## C#CC(=N)Cc1ccc(C)cc1

- 1: C2-C3-C5-C6 66°; C3-C5-C6-C7 69°, 0.0
- 2: C2-C3-C5-C6 -66°; C3-C5-C6-C7 102°, 0.1
- 3: C2-C3-C5-C6 67°; C3-C5-C6-C7 72°, 0.1
- 4: C2-C3-C5-C6 -180°; C3-C5-C6-C7 87°, 2.3

## C#CC(=N)Cc1ccc(OC)cc1

- 1: C2-C3-C5-C6 -67°; C3-C5-C6-C7 -71°; C8-C9-O10-C11 180°, 0.0
- 2: C2-C3-C5-C6 -67°; C3-C5-C6-C7 -70°; C8-C9-O10-C11 0°, 0.1
- 3: C2-C3-C5-C6 -178°; C3-C5-C6-C7 -91°; C8-C9-O10-C11 1°, 2.2

## C#CC(=N)Cc1cccs1

- 1: C2-C3-C5-C6 -60°; C3-C5-C6-C7 110°, 0.0
- 2: C2-C3-C5-C6 178°; C3-C5-C6-C7 91°, 2.1
- 3: C2-C3-C5-C6 62°; C3-C5-C6-C7 -112°, 9.0
- 4: C2-C3-C5-C6 63°; C3-C5-C6-C7 76°, 10.5

17
C#CC(=N)Cc1cccs1 conformer 1, 0.0 kJ/mol
C 2.9703 0.2247 -0.0304
C 2.1022 -0.5665 -0.3069
C 1.0602 -1.5035 -0.6475
N 1.1770 -2.7699 -0.5227
C -0.2299 -0.9218 -1.1702
C -0.8776 0.0026 -0.1861
C -1.0001 1.3615 -0.2651
C -1.6426 1.9296 0.8694
C -1.9909 0.9867 1.7921
S -1.5427 -0.5870 1.2878
H 3.7380 0.9143 0.2204
H 2.0984 -3.0032 -0.1553
H -0.0192 -0.3538 -2.0779
H -0.8773 -1.7586 -1.4266
H -0.6398 1.9311 -1.1088
H -1.8365 2.9835 0.9926
H -2.4894 1.1302 2.7354

17
C#CC(=N)Cc1cccs1 conformer 2, 2.1 kJ/mol
C -1.9819 1.9203 -3.1967
C -1.5437 1.5825 -2.1249
C -0.9721 1.1088 -0.8890
N -1.3118 1.6632 0.2064
C -0.0023 -0.0534 -1.0567
C 0.6281 -0.5033 0.2183
C 0.1782 -1.4637 1.0831
C 0.9944 -1.5991 2.2391
C 2.0496 -0.7328 2.2323
S 2.0522 0.2440 0.8277
H -2.3874 2.2446 -4.1229
H -0.8251 1.2095 0.9818
H -0.5539 -0.8828 -1.5039
H 0.7500 0.2402 -1.7910
H -0.7074 -2.0516 0.8921
H 0.8090 -2.3054 3.0328
H 2.8241 -0.6209 2.9715

17
C#CC(=N)Cc1cccs1 conformer 3, 9.0 kJ/mol
C -0.7764 2.9361 -0.1790
C -1.1109 1.8898 -0.6767
C -1.4155 0.6135 -1.2723
N -2.6118 0.3713 -1.6473
C -0.2428 -0.3402 -1.3912
C 0.3379 -0.7059 -0.0600
C 1.5650 -0.3756 0.4424
C 1.7774 -0.8691 1.7593
C 0.7016 -1.5624 2.2325
S -0.5679 -1.6173 1.0851
H -0.5134 3.8654 0.2622
H -2.6619 -0.5660 -2.0455
H 0.5399 0.1398 -1.9805
H -0.5745 -1.2280 -1.9322
H 2.2859 0.2054 -0.1136
H 2.6818 -0.7154 2.3269
H 0.5857 -2.0413 3.1898

17
C#CC(=N)Cc1cccs1 conformer 4, 10.5 kJ/mol
C -1.4736 1.6985 2.1951
C -0.3770 1.2700 1.9338
C 0.8848 0.6634 1.5936
N 1.9652 1.3066 1.8155
C 0.7933 -0.7225 0.9840
C 0.0669 -0.7161 -0.3285
C 0.5418 -0.2922 -1.5403
C -0.4255 -0.3842 -2.5766
C -1.6194 -0.8764 -2.1308
S -1.5677 -1.2235 -0.4573
H -2.4289 2.0979 2.4308
H 2.7642 0.7434 1.5250
H 1.8055 -1.1036 0.8426
H 0.2860 -1.3813 1.6906
H 1.5480 0.0742 -1.6813
H -0.2444 -0.1017 -3.6017
H -2.5190 -1.0525 -2.6947

## C#CCC(=N)Br

- 1: C2-C3-C4-N5 119°, 0.0
- 2: C2-C3-C4-N5 113°, 16.5

10
C#CCC(=N)Br conformer 1, 0.0 kJ/mol
C 2.2343 0.9382 -0.1844
C 1.2995 0.1829 -0.2495
C 0.1600 -0.7255 -0.3387
C -1.0952 -0.1388 0.2508
N -2.1317 0.0595 -0.4228
Br -0.9597 0.2442 2.1380
H 3.0582 1.6046 -0.1232
H -0.0603 -0.9590 -1.3791
H 0.3900 -1.6540 0.1854
H -2.8950 0.4479 0.1234

10
C#CCC(=N)Br conformer 2, 16.5 kJ/mol
C -1.4431 -0.9173 -1.6384
C -0.9222 -0.2103 -0.8153
C -0.2713 0.6441 0.1737
C 0.8376 -0.0739 0.9101
N 2.0723 0.1495 0.8717
Br 0.2107 -1.4733 2.0404
H -1.9064 -1.5435 -2.3597
H -1.0075 0.9876 0.9012
H 0.1565 1.5203 -0.3151
H 2.2734 0.9167 0.2313

## C#CCC(=N)C(C)=O

- 1: C2-C3-C4-N5 0°; C3-C4-C6-C7 179°, 0.0
- 2: C2-C3-C4-N5 -105°; C3-C4-C6-C7 -169°, 13.8
- 3: C2-C3-C4-N5 114°; C3-C4-C6-C7 -9°; hydrogen bond N5-H···O8 2.22 Å, 16.3

15
C#CCC(=N)C(C)=O conformer 1, 0.0 kJ/mol
C 2.8290 0.6631 1.8672
C 1.7509 0.1757 1.6385
C 0.4493 -0.3750 1.2904
C -0.0024 0.0394 -0.0951
N 0.6256 0.7777 -0.9164
C -1.3486 -0.5043 -0.5124
C -1.8649 -0.1224 -1.8665
O -1.9557 -1.2214 0.2552
H 3.7782 1.0791 2.0985
H 0.4631 -1.4644 1.3401
H -0.3074 -0.0612 2.0105
H 1.5172 1.0752 -0.5150
H -1.9456 0.9606 -1.9390
H -1.1576 -0.4313 -2.6337
H -2.8311 -0.5909 -2.0223

15
C#CCC(=N)C(C)=O conformer 2, 13.8 kJ/mol
C -1.0704 -2.6106 -1.1700
C -0.1738 -1.8081 -1.1218
C 0.8835 -0.8005 -1.0614
C 0.3841 0.4596 -0.3899
N 0.0813 1.5510 -0.9693
C 0.2523 0.4023 1.1168
C -0.4691 1.5276 1.7943
O 0.7401 -0.5336 1.7129
H -1.8500 -3.3297 -1.2103
H 1.2238 -0.5582 -2.0679
H 1.7236 -1.1982 -0.4930
H 0.2265 1.4817 -1.9762
H -0.0062 2.4772 1.5347
H -1.4960 1.5730 1.4342
H -0.4497 1.3664 2.8669

15
C#CCC(=N)C(C)=O conformer 3, 16.3 kJ/mol
C 0.5470 2.6744 -0.3263
C -0.2595 1.7931 -0.1698
C -1.2114 0.7027 0.0425
C -0.6194 -0.4075 0.8790
N -1.0917 -0.6407 2.0336
C 0.5330 -1.2515 0.3325
C 0.9273 -1.0981 -1.1067
O 1.0710 -2.0405 1.0761
H 1.2472 3.4606 -0.4624
H -1.5365 0.3167 -0.9255
H -2.0889 1.0712 0.5698
H -0.5593 -1.4126 2.4458
H 0.0740 -1.3180 -1.7497
H 1.7406 -1.7799 -1.3321
H 1.2266 -0.0699 -1.3068